Calculated conformers (gas phase, atoms numbered as in the SMILES, hydrogens last, machine-learned potential, ±0.004 eV)

O=C(/C=C\C(F)(F)F)CCO

| conformer | shape | energy above the lowest (eV) |
| --- | --- | --- |
| 1 | O1-C2-C3-C4 -40°; C3-C4-C5-F6 -38°; O1-C2-C9-C10 3°; C2-C9-C10-O11 -64°; C9-C10-O11-H18 69°; hydrogen bond O11-H···O1 2.21 Å | 0.000 |
| 2 | O1-C2-C3-C4 -27°; C3-C4-C5-F6 -46°; O1-C2-C9-C10 4°; C2-C9-C10-O11 -64°; C9-C10-O11-H18 69°; hydrogen bond O11-H···O1 2.19 Å | 0.001 |
| 3 | O1-C2-C3-C4 152°; C3-C4-C5-F6 72°; O1-C2-C9-C10 8°; C2-C9-C10-O11 -66°; C9-C10-O11-H18 68°; hydrogen bond O11-H···O1 2.17 Å | 0.014 |
| 4 | O1-C2-C3-C4 -126°; C3-C4-C5-F6 142°; O1-C2-C9-C10 -64°; C2-C9-C10-O11 -62°; C9-C10-O11-H18 172° | 0.066 |
| 5 | O1-C2-C3-C4 11°; C3-C4-C5-F6 55°; O1-C2-C9-C10 -3°; C2-C9-C10-O11 179°; C9-C10-O11-H18 -180° | 0.105 |

O=C(/C=C/C(F)(F)F)C[N+](=O)[O-]

| conformer | shape | energy above the lowest (eV) |
| --- | --- | --- |
| 1 | O1-C2-C3-C4 -2°; C3-C4-C5-F6 122°; O1-C2-C9-N10 154°; C2-C9-N10-O11 110° | 0.000 |
| 2 | O1-C2-C3-C4 166°; C3-C4-C5-F6 -122°; O1-C2-C9-N10 127°; C2-C9-N10-O11 -52° | 0.014 |
| 3 | O1-C2-C3-C4 180°; C3-C4-C5-F6 121°; O1-C2-C9-N10 0°; C2-C9-N10-O11 89° | 0.025 |

O=C(/C=C/C(F)(F)F)Cc1ccc(Cl)cc1

| conformer | shape | energy above the lowest (eV) |
| --- | --- | --- |
| 1 | O1-C2-C3-C4 -3°; C3-C4-C5-F6 -119°; O1-C2-C9-C10 -114°; C2-C9-C10-C11 64° | 0.000 |
| 2 | O1-C2-C3-C4 5°; C3-C4-C5-F6 121°; O1-C2-C9-C10 112°; C2-C9-C10-C11 118° | 0.000 |
| 3 | O1-C2-C3-C4 -175°; C3-C4-C5-F6 0°; O1-C2-C9-C10 102°; C2-C9-C10-C11 130° | 0.020 |
| 4 | O1-C2-C3-C4 0°; C3-C4-C5-F6 121°; O1-C2-C9-C10 -2°; C2-C9-C10-C11 88° | 0.043 |
| 5 | O1-C2-C3-C4 179°; C3-C4-C5-F6 0°; O1-C2-C9-C10 1°; C2-C9-C10-C11 90° | 0.059 |